Tautomeric equilibria, computed (isolated molecules, 298.15 K, ±1.5 kJ/mol)

tautomer A	tautomer B	ΔH (A to B) (kJ/mol)	ΔG (A to B) (kJ/mol)	B at equilibrium (%)
CNC(=N)O	CNC(N)=O	-59.8	-60.8	>99
CN=C(N)O	CNC(N)=O	-61.2	-62.6	>99
COCNC(O)=NCN	COCNC(=O)NCN	-60.2	-62.0	>99
COCN=C(O)NCN	COCNC(=O)NCN	-59.9	-60.4	>99
COCN=C(O)NCO	COCNC(=O)NCO	-54.5	-57.4	>99
COCNC(O)=NCO	COCNC(=O)NCO	-67.9	-68.5	>99
COCNC(=N)O	COCNC(N)=O	-65.5	-64.1	>99
COCN=C(N)O	COCNC(N)=O	-59.1	-60.4	>99